# Proton affinities of CS(=O)CON=O, computed (gas phase, 298.15 K, ±1.8 kJ/mol)

ion formed: atom; proton affinity (kJ/mol)
CS(=[OH+])CON=O: O; 877.1